## Computed heats of reaction (gas phase, 298.15 K, ±0.7 kcal/mol)

{"reaction": "Cc1ccc(CCF)cc1 + C (methane) -> CCF + Cc1ccc(C)cc1", "type": "exchange of groups with methane", "delta_h_kcal_per_mol": 2.5}
{"reaction": "Cc1ccc(CCF)cc1 + ClCl (chlorine) -> FCCc1ccc(CCl)cc1 + Cl (hydrogen chloride)", "type": "chlorination of a saturated carbon", "delta_h_kcal_per_mol": -27.1}
{"reaction": "Cc1ccc(CCF)cc1 + O[N+](=O)[O-] (nitric acid) -> Cc1ccc(CCF)cc1[N+](=O)[O-] + O (water)", "type": "nitration of the aromatic ring with nitric acid", "delta_h_kcal_per_mol": -28.7}
{"reaction": "Cc1ccc(CCF)cc1 + ClCl (chlorine) -> Cc1ccc(CCF)cc1Cl + Cl (hydrogen chloride)", "type": "chlorination of the aromatic ring", "delta_h_kcal_per_mol": -30.2}
{"reaction": "CC(=O)Cc1ccc(Cl)cc1 + O (water) -> CC(O)(O)Cc1ccc(Cl)cc1", "type": "hydration of the carbonyl group", "delta_h_kcal_per_mol": -7.1}
{"reaction": "CC(=O)Cc1ccc(Cl)cc1 + NO (hydroxylamine) -> CC(Cc1ccc(Cl)cc1)=NO + O (water)", "type": "oxime formation", "delta_h_kcal_per_mol": -11.6}
{"reaction": "CC(=O)Cc1ccc(Cl)cc1 + CN (methylamine) -> CN=C(C)Cc1ccc(Cl)cc1 + O (water)", "type": "imine formation with methylamine", "delta_h_kcal_per_mol": -1.0}
{"reaction": "CC(=O)Cc1ccc(Cl)cc1 + C (methane) -> CC(C)=O (acetone) + Cc1ccc(Cl)cc1", "type": "exchange of groups with methane", "delta_h_kcal_per_mol": 1.9}